Calculated enthalpies of isomers (isolated molecules, 298.15 K)

C5H10O3 (±0.4 kcal/mol)

isomer: relative enthalpy (kcal/mol)
CC[C@@H](O)CC(=O)O: 0.0
CO[C@@H](C)CC(=O)O: 12.5
CO[C@@H]1C[C@H](O)CO1: 32.1

C10H12O (±0.2 kcal/mol)

CO/C(C)=C/c1ccccc1: 0.0
CO/C(C)=C\c1ccccc1: 1.2

C7H15N (±0.18 kcal/mol)

CC(C)/C=C/N(C)C: 0.0
CC(C)/C=C\N(C)C: 4.7

C13H12S (±0.2 kcal/mol)

c1ccc([C@@H]2C[C@@H]2c2cccs2)cc1: 0.0
c1ccc([C@@H]2C[C@H]2c2cccs2)cc1: 0.1

C16H18NO2P (±0.3 kcal/mol)

C=Cc1ccc2cccc(/C(=N\O)OC)c2c1P(C)C: 0.0
C=Cc1ccc2cccc(/C(=N/O)OC)c2c1P(C)C: 1.2

C9H14O2 (±0.2 kcal/mol)

C=CC(=C)CO/C=C/COC: 0.0
C=CC(=C)CO/C=C\COC: 0.9